Calculated bond lengths and angles of C[C@H](c1ccccc1)[C@H]1N[C@@H]1S(N)(=O)=O (gas phase, atoms numbered as in the SMILES, hydrogens last)

| bond | length (Å) |
| --- | --- |
| C1-C2 | 1.528 |
| C2-C3 | 1.510 |
| C3:C4 | 1.396 |
| C4:C5 | 1.391 |
| C5:C6 | 1.391 |
| C6:C7 | 1.390 |
| C7:C8 | 1.391 |
| C2-C9 | 1.516 |
| C9-N10 | 1.470 |
| N10-C11 | 1.460 |
| C11-S12 | 1.755 |
| S12-N13 | 1.640 |
| S12=O14 | 1.432 |
| S12=O15 | 1.427 |
| C8:C3 | 1.395 |
| C11-C9 | 1.477 |

| angle | value (degrees) |
| --- | --- |
| C1-C2-C3 | 112.9 |
| C1-C2-C9 | 108.9 |
| C3-C2-C9 | 113.2 |
| C2-C3-C4 | 121.8 |
| C2-C3-C8 | 119.7 |
| C4-C3-C8 | 118.5 |
| C3-C4-C5 | 120.5 |
| C4-C5-C6 | 120.4 |
| C5-C6-C7 | 119.5 |
| C6-C7-C8 | 119.9 |
| C7-C8-C3 | 121.0 |
| C2-C9-N10 | 117.9 |
| C2-C9-C11 | 122.6 |
| N10-C9-C11 | 59.4 |